**Calculated vibrations (isolated molecules, harmonic)**

NC(=O)[C@H]1C[C@H](OCC(=O)[C@H]2CCOCSC2)[C@H]2CC[C@H](Cl)C[C@H]21, C17H26ClNO4S

Frequencies (harmonic, cm-1): 5, 22, 24, 30, 42, 52, 72, 91, 94, 100, 110, 131, 151, 182, 193, 212, 231, 263, 279, 306, 325, 328, 341, 346, 349, 379, 385, 412, 439, 454, 492, 504, 517, 549, 571, 599, 613, 615, 626, 641, 662, 709, 716, 731, 775, 795, 806, 822, 831, 853, 876, 888, 912, 919, 939, 964, 970, 986, 997, 1009, 1011, 1020, 1036, 1053, 1070, 1071, 1079, 1087, 1095, 1123, 1130, 1133, 1164, 1166, 1182, 1184, 1204, 1212, 1224, 1237, 1240, 1257, 1272, 1281, 1288, 1292, 1304, 1305, 1314, 1325, 1328, 1332, 1334, 1349, 1352, 1361, 1366, 1380, 1385, 1399, 1406, 1408, 1412, 1422, 1427, 1440, 1467, 1477, 1478, 1478, 1481, 1490, 1496, 1499, 1516, 1626, 1762, 1789, 2998, 3004, 3007, 3017, 3022, 3028, 3034, 3036, 3040, 3045, 3050, 3059, 3065, 3066, 3079, 3088, 3088, 3093, 3095, 3107, 3110, 3112, 3124, 3143, 3610, 3752
Zero-point energy: 1113 kJ/mol
Entropy at 298.15 K (vibrations below 60 cm^-1 counted as 60): 685.8 J/(mol K)
Rotational constants (GHz): 0.310, 0.122, 0.109

NC(=O)[C@H]1C[C@H](OCC(=O)[C@H]2CCOCSC2)[C@@H]2CC[C@@H](Cl)C[C@H]21, C17H26ClNO4S

Frequencies (harmonic, cm-1): 14, 19, 25, 45, 52, 65, 75, 92, 106, 123, 152, 161, 166, 174, 196, 212, 219, 230, 233, 271, 284, 294, 299, 326, 345, 352, 382, 406, 423, 436, 447, 484, 513, 527, 534, 569, 593, 606, 628, 673, 724, 751, 768, 773, 792, 804, 811, 820, 836, 867, 884, 892, 910, 925, 930, 958, 973, 986, 1000, 1007, 1020, 1041, 1054, 1061, 1071, 1080, 1085, 1110, 1121, 1126, 1140, 1145, 1150, 1155, 1175, 1187, 1193, 1215, 1231, 1241, 1249, 1267, 1273, 1279, 1281, 1287, 1292, 1301, 1307, 1318, 1322, 1334, 1339, 1347, 1350, 1353, 1358, 1360, 1385, 1388, 1396, 1405, 1410, 1419, 1425, 1438, 1459, 1472, 1474, 1488, 1491, 1492, 1500, 1505, 1511, 1628, 1756, 1769, 3005, 3009, 3016, 3020, 3022, 3029, 3036, 3039, 3040, 3041, 3048, 3053, 3059, 3065, 3068, 3078, 3080, 3095, 3097, 3105, 3110, 3113, 3126, 3136, 3610, 3753
Zero-point energy: 1113 kJ/mol
Entropy at 298.15 K (vibrations below 60 cm^-1 counted as 60): 686.2 J/(mol K)
Rotational constants (GHz): 0.272, 0.116, 0.104

NC(=O)[C@H]1C[C@H](OCC(=O)[C@@H]2CCOCSC2)[C@H]2CC[C@@H](Cl)C[C@H]21, C17H26ClNO4S

Frequencies (harmonic, cm-1): 13, 20, 25, 42, 52, 60, 73, 82, 97, 106, 154, 162, 200, 204, 210, 217, 234, 239, 269, 280, 287, 306, 319, 344, 361, 380, 406, 411, 429, 441, 484, 497, 515, 532, 557, 569, 581, 611, 624, 644, 677, 705, 746, 764, 768, 781, 816, 817, 832, 871, 883, 904, 928, 932, 940, 973, 976, 977, 991, 1019, 1020, 1032, 1038, 1053, 1060, 1071, 1087, 1107, 1124, 1126, 1139, 1145, 1159, 1168, 1172, 1185, 1198, 1206, 1233, 1240, 1249, 1253, 1273, 1277, 1282, 1289, 1299, 1307, 1312, 1327, 1329, 1333, 1347, 1348, 1351, 1364, 1369, 1376, 1379, 1389, 1390, 1394, 1398, 1414, 1424, 1434, 1465, 1469, 1472, 1477, 1490, 1495, 1496, 1506, 1509, 1627, 1763, 1768, 2999, 3000, 3018, 3024, 3032, 3034, 3037, 3037, 3040, 3047, 3051, 3060, 3066, 3067, 3075, 3076, 3090, 3100, 3105, 3110, 3112, 3119, 3127, 3128, 3606, 3745
Zero-point energy: 1114 kJ/mol
Entropy at 298.15 K (vibrations below 60 cm^-1 counted as 60): 681.8 J/(mol K)
Rotational constants (GHz): 0.324, 0.111, 0.097

NC(=O)[C@H]1C[C@H](S(=O)(=O)[C@H]2CCOC[C@H]3OCCC[C@@H]32)SCN1, C14H24N2O5S2

Frequencies (harmonic, cm-1): 19, 28, 36, 46, 61, 86, 103, 114, 143, 148, 173, 192, 204, 229, 272, 285, 300, 302, 307, 313, 334, 351, 359, 370, 392, 412, 441, 449, 458, 494, 511, 518, 524, 551, 572, 617, 642, 650, 663, 695, 701, 725, 746, 754, 825, 835, 838, 846, 873, 898, 911, 935, 951, 968, 980, 985, 1009, 1028, 1040, 1055, 1072, 1083, 1096, 1104, 1120, 1130, 1140, 1154, 1159, 1164, 1166, 1188, 1204, 1213, 1232, 1238, 1245, 1254, 1263, 1269, 1290, 1300, 1304, 1314, 1316, 1330, 1336, 1345, 1360, 1365, 1366, 1381, 1384, 1385, 1390, 1398, 1400, 1410, 1417, 1426, 1479, 1482, 1484, 1493, 1496, 1502, 1509, 1519, 1526, 1590, 1763, 2942, 2976, 2996, 2996, 3015, 3034, 3045, 3052, 3066, 3070, 3074, 3075, 3086, 3094, 3098, 3106, 3110, 3122, 3126, 3132, 3133, 3525, 3595, 3742
Zero-point energy: 1041 kJ/mol
Entropy at 298.15 K (vibrations below 60 cm^-1 counted as 60): 639.5 J/(mol K)
Rotational constants (GHz): 0.495, 0.125, 0.117